**Computed conformers (isolated molecules, atoms numbered as in the SMILES, hydrogens last, ±0.1 kcal/mol)**

CS[C@@]12CNCN[C@@H]1[C@H]2OC(=O)c1ccnc2ccc(F)cc12:

| conformer | shape | energy above the lowest (kcal/mol) |
| --- | --- | --- |
| 1 | C1-S2-C3-C4 53°; C8-C9-O10-C11 151°; C9-O10-C11-O12 8°; O10-C11-C13-C14 28° | 0.00 |
| 2 | C1-S2-C3-C4 49°; C8-C9-O10-C11 148°; C9-O10-C11-O12 7°; O10-C11-C13-C14 -22° | 0.52 |
| 3 | C1-S2-C3-C4 57°; C8-C9-O10-C11 153°; C9-O10-C11-O12 8°; O10-C11-C13-C14 28° | 1.94 |
| 4 | C1-S2-C3-C4 58°; C8-C9-O10-C11 155°; C9-O10-C11-O12 8°; O10-C11-C13-C14 30° | 2.87 |
| 5 | C1-S2-C3-C4 -77°; C8-C9-O10-C11 157°; C9-O10-C11-O12 3°; O10-C11-C13-C14 -144° | 3.46 |

COC(=O)C(=O)NC(C)=O:

| conformer | shape | energy above the lowest (kcal/mol) |
| --- | --- | --- |
| 1 | C1-O2-C3-O4 0°; O2-C3-C5-O6 3°; C3-C5-N7-C8 180°; C5-N7-C8-C9 0° | 0.00 |
| 2 | C1-O2-C3-O4 0°; O2-C3-C5-O6 180°; C3-C5-N7-C8 180°; C5-N7-C8-C9 0° | 2.23 |
| 3 | C1-O2-C3-O4 -6°; O2-C3-C5-O6 88°; C3-C5-N7-C8 7°; C5-N7-C8-C9 -179° | 4.33 |
| 4 | C1-O2-C3-O4 0°; O2-C3-C5-O6 0°; C3-C5-N7-C8 -180°; C5-N7-C8-C9 -179° | 4.47 |
| 5 | C1-O2-C3-O4 175°; O2-C3-C5-O6 -9°; C3-C5-N7-C8 180°; C5-N7-C8-C9 2° | 6.64 |